Conformers (computed, isolated molecules, atoms numbered as in the SMILES, hydrogens last, machine-learned potential, ±0.4 kJ/mol):

**O=C(O)C/C=N/CCc1ccccc1**

| conformer | shape | energy above the lowest (kJ/mol) |
| --- | --- | --- |
| 1 | O1-C2-O3-H15 -180°; O1-C2-C4-C5 -177°; C2-C4-C5-N6 -5°; C5-N6-C7-C8 -104°; N6-C7-C8-C9 63°; hydrogen bond O3-H···N6 1.72 Å | 0.00 |
| 2 | O1-C2-O3-H15 -5°; O1-C2-C4-C5 121°; C2-C4-C5-N6 -112°; C5-N6-C7-C8 -105°; N6-C7-C8-C9 63° | 6.02 |
| 3 | O1-C2-O3-H15 178°; O1-C2-C4-C5 -170°; C2-C4-C5-N6 -12°; C5-N6-C7-C8 -125°; N6-C7-C8-C9 -64°; hydrogen bond O3-H···N6 1.74 Å | 6.40 |
| 4 | O1-C2-O3-H15 -180°; O1-C2-C4-C5 178°; C2-C4-C5-N6 2°; C5-N6-C7-C8 118°; N6-C7-C8-C9 176°; hydrogen bond O3-H···N6 1.73 Å | 6.60 |

**O=C(O)C/C=N/CF**

| conformer | shape | energy above the lowest (kJ/mol) |
| --- | --- | --- |
| 1 | O1-C2-O3-H9 178°; O1-C2-C4-C5 -173°; C2-C4-C5-N6 -7°; C5-N6-C7-F8 0°; hydrogen bond O3-H···N6 1.76 Å | 0.00 |
| 2 | O1-C2-O3-H9 0°; O1-C2-C4-C5 -10°; C2-C4-C5-N6 -129°; C5-N6-C7-F8 1° | 0.19 |
| 3 | O1-C2-O3-H9 0°; O1-C2-C4-C5 135°; C2-C4-C5-N6 -122°; C5-N6-C7-F8 0° | 2.85 |
| 4 | O1-C2-O3-H9 -1°; O1-C2-C4-C5 3°; C2-C4-C5-N6 127°; C5-N6-C7-F8 -132° | 12.12 |
| 5 | O1-C2-O3-H9 -180°; O1-C2-C4-C5 -180°; C2-C4-C5-N6 0°; C5-N6-C7-F8 -179°; hydrogen bond O3-H···N6 1.77 Å | 16.44 |

14
O=C(O)C/C=N/CF conformer 1, 0.00 kJ/mol
O 2.0599 -2.3187 1.2903
C 1.5148 -1.3624 0.8125
O 2.1969 -0.3384 0.3036
C -0.0098 -1.2873 0.7943
C -0.7081 -0.1821 0.0660
N -0.0869 0.8019 -0.4413
C -0.8022 1.8358 -1.1183
F -2.1678 1.6365 -1.1407
H 1.5614 0.3159 -0.0589
H -0.3673 -2.2451 0.4157
H -0.3306 -1.2621 1.8387
H -1.7919 -0.2575 -0.0004
H -0.6125 2.7804 -0.6129
H -0.4559 1.8831 -2.1486

14
O=C(O)C/C=N/CF conformer 2, 0.19 kJ/mol
O 2.0432 0.9623 0.8823
C 2.0379 -0.0182 0.1871
O 3.1195 -0.8028 0.0171
C 0.8650 -0.5262 -0.6072
C -0.3978 0.1982 -0.2675
N -1.4365 -0.4624 0.0350
C -2.6400 0.2329 0.3431
F -2.5495 1.6138 0.2500
H 3.8255 -0.4103 0.5464
H 0.7462 -1.5953 -0.4467
H 1.1098 -0.3818 -1.6629
H -0.3799 1.2852 -0.2927
H -2.9275 -0.0065 1.3652
H -3.4159 -0.0888 -0.3492

14
O=C(O)C/C=N/CF conformer 3, 2.85 kJ/mol
O 0.8072 -2.7960 1.2055
C 0.8597 -1.9196 0.3874
O 2.0244 -1.4155 -0.0728
C -0.3299 -1.2672 -0.2681
C -0.2236 0.2267 -0.3318
N -1.1153 0.9429 0.2145
C -1.0150 2.3608 0.1363
F 0.0924 2.8234 -0.5602
H 2.7273 -1.8930 0.3857
H -1.2254 -1.5616 0.2685
H -0.3773 -1.6610 -1.2868
H 0.6296 0.6516 -0.8557
H -1.8993 2.7456 -0.3683
H -0.9548 2.7628 1.1459

14
O=C(O)C/C=N/CF conformer 4, 12.12 kJ/mol
O 1.2786 0.5921 -1.9332
C 0.3004 -0.1023 -2.0171
O -0.2433 -0.4678 -3.1919
C -0.4642 -0.6793 -0.8570
C 0.0908 -0.2224 0.4521
N -0.6637 0.3063 1.3225
C -0.0285 0.7326 2.5383
F -0.7666 0.2755 3.6026
H 0.2958 -0.0616 -3.8823
H -1.5139 -0.4046 -0.9369
H -0.4051 -1.7676 -0.9351
H 1.1623 -0.3674 0.6142
H -0.0308 1.8209 2.5726
H 0.9884 0.3454 2.6514

**O=C(O)C/C=N\CF**

| conformer | shape | energy above the lowest (kJ/mol) |
| --- | --- | --- |
| 1 | O1-C2-O3-H9 0°; O1-C2-C4-C5 -5°; C2-C4-C5-N6 -180°; C5-N6-C7-F8 -1° | 0.00 |
| 2 | O1-C2-O3-H9 0°; O1-C2-C4-C5 -119°; C2-C4-C5-N6 178°; C5-N6-C7-F8 1° | 5.89 |
| 3 | O1-C2-O3-H9 1°; O1-C2-C4-C5 -169°; C2-C4-C5-N6 63°; C5-N6-C7-F8 10° | 6.33 |
| 4 | O1-C2-O3-H9 -1°; O1-C2-C4-C5 89°; C2-C4-C5-N6 -79°; C5-N6-C7-F8 -161° | 9.21 |
| 5 | O1-C2-O3-H9 -179°; O1-C2-C4-C5 -100°; C2-C4-C5-N6 -92°; C5-N6-C7-F8 6° | 12.06 |

14
O=C(O)C/C=N\CF conformer 1, 0.00 kJ/mol
O -2.3680 -1.3188 0.4949
C -1.1923 -1.5675 0.4511
O -0.7010 -2.8023 0.6706
C -0.0835 -0.5919 0.1632
C -0.6191 0.7756 -0.1859
N 0.0153 1.8326 -0.4842
C 1.4222 1.9556 -0.5472
F 2.1591 0.8105 -0.2350
H -1.4608 -3.3678 0.8582
H 0.5661 -0.5527 1.0369
H 0.5346 -0.9962 -0.6366
H -1.7020 0.8532 -0.1794
H 1.7311 2.7286 0.1540
H 1.6983 2.2410 -1.5607

14
O=C(O)C/C=N\CF conformer 2, 5.89 kJ/mol
O -2.0764 1.5690 -1.5307
C -1.7468 0.5956 -0.9086
O -2.4269 -0.5703 -0.9626
C -0.5583 0.4946 0.0051
C 0.4175 -0.5620 -0.4819
N 1.5367 -0.9022 0.0037
C 2.1287 -0.3552 1.1660
F 1.3882 0.6196 1.8346
H -3.1620 -0.4301 -1.5723
H -0.0847 1.4692 0.0600
H -0.9095 0.2336 1.0027
H 0.1174 -1.1000 -1.3776
H 3.0765 0.1013 0.8866
H 2.2995 -1.1631 1.8750

14
O=C(O)C/C=N\CF conformer 3, 6.33 kJ/mol
O -0.9425 -1.8334 -1.6588
C -0.6277 -1.2929 -0.6350
O 0.3177 -1.7840 0.1911
C -1.2775 -0.0363 -0.1089
C -0.5820 0.6456 1.0478
N 0.5717 1.1673 1.1068
C 1.5052 1.1914 0.0451
F 1.0283 0.7794 -1.2010
H 0.6417 -2.5915 -0.2278
H -2.2803 -0.3240 0.2076
H -1.3888 0.6331 -0.9577
H -1.1576 0.6998 1.9679
H 1.8587 2.2121 -0.0823
H 2.3331 0.5336 0.3053

14
O=C(O)C/C=N\CF conformer 4, 9.21 kJ/mol
O 1.8711 -0.6770 0.0820
C 0.9446 -1.0306 -0.5974
O 1.0802 -1.4590 -1.8654
C -0.4995 -0.9991 -0.1685
C -1.0986 0.3476 -0.5272
N -0.9582 1.4393 0.1024
C -0.1584 1.4975 1.2863
F -0.5111 2.6265 1.9858
H 2.0211 -1.4008 -2.0772
H -0.5274 -1.1562 0.9073
H -1.0502 -1.7878 -0.6732
H -1.6986 0.3785 -1.4316
H -0.3101 0.6465 1.9540
H 0.8952 1.5745 1.0228

**O=C(O)C/C=N\CS**

| conformer | shape | energy above the lowest (kJ/mol) |
| --- | --- | --- |
| 1 | O1-C2-O3-H9 0°; O1-C2-C4-C5 0°; C2-C4-C5-N6 -180°; C5-N6-C7-S8 -82°; N6-C7-S8-H15 -57° | 0.00 |
| 2 | O1-C2-O3-H9 -1°; O1-C2-C4-C5 95°; C2-C4-C5-N6 -89°; C5-N6-C7-S8 -86°; N6-C7-S8-H15 -56° | 2.17 |
| 3 | O1-C2-O3-H9 2°; O1-C2-C4-C5 -105°; C2-C4-C5-N6 106°; C5-N6-C7-S8 -89°; N6-C7-S8-H15 72° | 3.07 |
| 4 | O1-C2-O3-H9 0°; O1-C2-C4-C5 -18°; C2-C4-C5-N6 -113°; C5-N6-C7-S8 72°; N6-C7-S8-H15 56° | 3.94 |

15
O=C(O)C/C=N\CS conformer 1, 0.00 kJ/mol
O 2.7318 0.7015 0.8398
C 1.8302 -0.0013 1.2098
O 1.9420 -0.8464 2.2525
C 0.4546 -0.0717 0.6063
C 0.2839 0.8642 -0.5581
N -0.7691 1.0181 -1.2560
C -1.9448 0.2414 -0.9144
S -1.8854 -1.4381 -1.6056
H 2.8435 -0.7519 2.5855
H -0.2680 0.1358 1.3985
H 0.2663 -1.1022 0.2958
H 1.1552 1.4497 -0.8327
H -2.0801 0.0968 0.1603
H -2.8200 0.7487 -1.3062
H -1.7401 -1.0444 -2.8757

15
O=C(O)C/C=N\CS conformer 2, 2.17 kJ/mol
O -0.4434 0.5146 -2.2280
C -0.7493 -0.4751 -1.6177
O -1.8632 -1.1853 -1.8807
C 0.0136 -1.0506 -0.4531
C -0.5869 -0.5503 0.8469
N -0.2814 0.5091 1.4772
C 0.7324 1.3920 0.9223
S 2.4059 0.8884 1.4120
H -2.3168 -0.7285 -2.6010
H 1.0547 -0.7558 -0.5397
H -0.0626 -2.1351 -0.4770
H -1.3621 -1.1728 1.2844
H 0.7426 1.4217 -0.1683
H 0.5447 2.3935 1.2943
H 2.1720 0.9340 2.7284

15
O=C(O)C/C=N\CS conformer 3, 3.07 kJ/mol
O -0.6932 0.0892 -2.1596
C -0.5918 0.9375 -1.3131
O -1.4437 1.9726 -1.2040
C 0.4569 0.9651 -0.2320
C -0.1745 0.5744 1.0887
N -0.0547 -0.5149 1.7295
C 0.8018 -1.5670 1.2122
S -0.0724 -2.6887 0.0909
H -2.1101 1.8565 -1.8935
H 1.2576 0.2969 -0.5294
H 0.8375 1.9824 -0.1453
H -0.8391 1.3207 1.5163
H 1.7049 -1.1935 0.7297
H 1.0997 -2.1957 2.0469
H -0.1788 -1.8354 -0.9371

15
O=C(O)C/C=N\CS conformer 4, 3.94 kJ/mol
O 0.7448 1.8585 1.4699
C -0.2476 1.1885 1.3783
O -1.4853 1.6685 1.6004
C -0.2848 -0.2823 1.0455
C 1.0147 -0.7226 0.4306
N 1.2271 -1.1151 -0.7593
C 0.1232 -1.1739 -1.7009
S -0.4445 0.4668 -2.2386
H -1.3785 2.6022 1.8224
H -0.4343 -0.8124 1.9897
H -1.1519 -0.4773 0.4225
H 1.8799 -0.6757 1.0848
H 0.4495 -1.7332 -2.5709
H -0.7632 -1.6647 -1.2937
H 0.7509 0.8729 -2.6808

**O=C(O)C/N=C/CBr**

| conformer | shape | energy above the lowest (kJ/mol) |
| --- | --- | --- |
| 1 | O1-C2-O3-H9 -178°; O1-C2-C4-N5 166°; C2-C4-N5-C6 -141°; N5-C6-C7-Br8 118°; hydrogen bond O3-H···N5 1.98 Å | 0.00 |
| 2 | O1-C2-O3-H9 -179°; O1-C2-C4-N5 169°; C2-C4-N5-C6 -143°; N5-C6-C7-Br8 -120°; hydrogen bond O3-H···N5 1.98 Å | 0.26 |
| 3 | O1-C2-O3-H9 -1°; O1-C2-C4-N5 -28°; C2-C4-N5-C6 82°; N5-C6-C7-Br8 -122° | 2.08 |
| 4 | O1-C2-O3-H9 1°; O1-C2-C4-N5 -140°; C2-C4-N5-C6 -116°; N5-C6-C7-Br8 121° | 4.47 |
| 5 | O1-C2-O3-H9 1°; O1-C2-C4-N5 18°; C2-C4-N5-C6 -113°; N5-C6-C7-Br8 -122° | 4.54 |

14
O=C(O)C/N=C/CBr conformer 1, 0.00 kJ/mol
O 1.8285 -0.5731 2.9322
C 1.5219 -0.6376 1.7767
O 2.4094 -0.8852 0.8056
C 0.0845 -0.4801 1.3027
N 0.0322 -0.2725 -0.1325
C -0.8187 0.5529 -0.5819
C -0.9238 0.8094 -2.0423
Br -2.6975 0.2734 -2.6375
H 1.9228 -0.8614 -0.0346
H -0.4184 -1.4213 1.5334
H -0.3883 0.3126 1.8843
H -1.5095 1.0937 0.0697
H -0.2017 0.2234 -2.5977
H -0.8414 1.8658 -2.2781

14
O=C(O)C/N=C/CBr conformer 2, 0.26 kJ/mol
O 3.3998 0.6336 -0.4542
C 2.3713 0.0230 -0.4033
O 2.1435 -1.0736 -1.1352
C 1.2362 0.4186 0.5304
N 0.0217 -0.3102 0.2147
C -1.0829 0.3018 0.3244
C -2.3638 -0.3924 0.0291
Br -3.2647 0.5448 -1.4181
H 1.2410 -1.3689 -0.9306
H 1.1212 1.5033 0.4966
H 1.5596 0.1405 1.5351
H -1.1435 1.3489 0.6319
H -3.0465 -0.3570 0.8725
H -2.1929 -1.4124 -0.2933

14
O=C(O)C/N=C/CBr conformer 3, 2.08 kJ/mol
O -1.5195 1.4882 0.1320
C -0.9908 1.3720 -0.9387
O -1.3286 2.1044 -2.0161
C 0.0878 0.3673 -1.2821
N 0.8646 0.0233 -0.1095
C 0.3579 -0.8533 0.6530
C 1.0420 -1.2210 1.9203
Br 1.4274 -3.1304 1.9063
H -2.0534 2.6792 -1.7391
H -0.4289 -0.4982 -1.7127
H 0.7334 0.7890 -2.0469
H -0.5813 -1.3678 0.4305
H 1.9842 -0.6962 2.0192
H 0.4050 -1.0568 2.7838

14
O=C(O)C/N=C/CBr conformer 4, 4.47 kJ/mol
O 1.8582 1.9345 -2.0692
C 1.0238 1.4627 -1.3458
O -0.2580 1.8702 -1.3330
C 1.2918 0.3992 -0.3057
N 0.2258 -0.5809 -0.2508
C -0.4291 -0.6501 0.8312
C -1.5466 -1.6214 0.9678
Br -1.1577 -2.8270 2.4474
H -0.3273 2.5625 -2.0024
H 2.2187 -0.0919 -0.5882
H 1.4426 0.9163 0.6508
H -0.2104 -0.0181 1.6976
H -2.4811 -1.1335 1.2273
H -1.6508 -2.2225 0.0730

**O=C(O)C/N=C/CC1CC1**

| conformer | shape | energy above the lowest (kJ/mol) |
| --- | --- | --- |
| 1 | O1-C2-O3-H11 -178°; O1-C2-C4-N5 167°; C2-C4-N5-C6 -141°; N5-C6-C7-C8 -120°; C6-C7-C8-C9 -152°; hydrogen bond O3-H···N5 1.95 Å | 0.00 |
| 2 | O1-C2-O3-H11 -179°; O1-C2-C4-N5 169°; C2-C4-N5-C6 -138°; N5-C6-C7-C8 -3°; C6-C7-C8-C9 -155°; hydrogen bond O3-H···N5 1.94 Å | 0.06 |
| 3 | O1-C2-O3-H11 -178°; O1-C2-C4-N5 167°; C2-C4-N5-C6 -141°; N5-C6-C7-C8 -120°; C6-C7-C8-C9 152°; hydrogen bond O3-H···N5 1.95 Å | 0.69 |
| 4 | O1-C2-O3-H11 1°; O1-C2-C4-N5 27°; C2-C4-N5-C6 -101°; N5-C6-C7-C8 -117°; C6-C7-C8-C9 -154° | 6.45 |